Computed conformers of CC(C)COC(=O)Cc1ccc([N+](=O)[O-])cc1 (isolated molecules, atoms numbered as in the SMILES, hydrogens last, ±0.1 kcal/mol)

{"conformer": "1", "shape": "C1-C2-C4-O5 179°; C2-C4-O5-C6 -81°; C4-O5-C6-O7 -4°; O5-C6-C8-C9 -77°; C6-C8-C9-C10 -90°", "delta_e_kcal_per_mol": 0.00}
{"conformer": "2", "shape": "C1-C2-C4-O5 64°; C2-C4-O5-C6 -103°; C4-O5-C6-O7 -5°; O5-C6-C8-C9 -80°; C6-C8-C9-C10 94°", "delta_e_kcal_per_mol": 0.20}
{"conformer": "3", "shape": "C1-C2-C4-O5 63°; C2-C4-O5-C6 -104°; C4-O5-C6-O7 -6°; O5-C6-C8-C9 -80°; C6-C8-C9-C10 -85°", "delta_e_kcal_per_mol": 0.25}
{"conformer": "4", "shape": "C1-C2-C4-O5 62°; C2-C4-O5-C6 -165°; C4-O5-C6-O7 -3°; O5-C6-C8-C9 -67°; C6-C8-C9-C10 -81°", "delta_e_kcal_per_mol": 0.46}
{"conformer": "5", "shape": "C1-C2-C4-O5 -60°; C2-C4-O5-C6 -84°; C4-O5-C6-O7 0°; O5-C6-C8-C9 85°; C6-C8-C9-C10 -99°", "delta_e_kcal_per_mol": 0.74}